One bond to hydrogen stretched or pressed, calculated positions (Å) and forces (kcal/mol/Å, ±0.2). Atoms in the order of the SMILES, hydrogens last

molecule,bond,relaxed length (Å),length (Å),"force on H, away from its neighbour (kcal/mol/Å)",energy above the relaxed shape (kcal/mol)
CN(C)CC(=O)F,C3–H13,1.096,1.315,-86.2,11.7
C=CC(C=C)OC/C=C/OC,C4–H16,1.084,0.954,151.3,8.6

# CN(C)CC(=O)F

{"atoms": ["C", "N", "C", "C", "C", "O", "F", "H", "H", "H", "H", "H", "H", "H", "H"],
 "positions": [[0.498, -1.466, -0.334], [-0.004, -0.165, -0.741], [-1.451, -0.073, -0.63], [0.688, 0.933, -0.127], [0.55, 1.066, 1.375], [-0.051, 0.4, 2.143], [1.256, 2.141, 1.805], [0.046, -2.228, -0.966], [0.278, -1.708, 0.712], [1.577, -1.5, -0.484], [-1.899, -0.838, -1.26], [-1.779, 0.9, -0.996], [-1.889, -0.233, 0.6], [0.348, 1.878, -0.555], [1.758, 0.866, -0.336]],
 "forces": [[0.8, -1.3, -0.6], [-9.6, -0.4, 5.3], [-17.5, -8.4, 66.5], [0.9, 1.7, 0.3], [-0.9, -1.4, 0.9], [1.7, 0.7, 0.0], [0.1, 0.4, -0.4], [-0.1, 0.0, 0.1], [-0.3, 0.8, -0.4], [-0.1, 0.1, -0.1], [-1.2, -1.4, 4.7], [-0.8, -0.6, 4.8], [27.2, 10.2, -81.2], [0.0, -0.4, 0.1], [-0.4, 0.0, -0.1]]}

# C=CC(C=C)OC/C=C/OC

{"atoms": ["C", "C", "C", "C", "C", "O", "C", "C", "C", "O", "C", "H", "H", "H", "H", "H", "H", "H", "H", "H", "H", "H", "H", "H", "H"],
 "positions": [[-0.289, -2.359, -1.29], [0.757, -1.542, -1.399], [0.684, -0.063, -1.168], [0.987, 0.746, -2.395], [0.935, 0.292, -3.646], [1.636, 0.348, -0.19], [1.336, -0.107, 1.128], [0.134, 0.558, 1.714], [-0.954, -0.15, 2.032], [-2.108, 0.294, 2.576], [-2.165, 1.683, 2.841], [-1.267, -1.979, -1.02], [-0.201, -3.42, -1.473], [1.735, -1.927, -1.665], [-0.325, 0.19, -0.816], [1.219, 1.654, -2.219], [0.674, -0.734, -3.864], [1.143, 0.945, -4.481], [1.204, -1.194, 1.136], [2.229, 0.129, 1.703], [0.18, 1.629, 1.859], [-0.997, -1.22, 1.87], [-3.141, 1.869, 3.276], [-1.384, 1.974, 3.545], [-2.054, 2.259, 1.921]],
 "forces": [[0.4, -0.1, 0.1], [-1.0, -0.1, 0.8], [0.0, -2.7, -1.5], [-35.3, -139.0, -26.8], [-1.2, -3.5, 0.7], [-0.2, 0.3, -0.1], [0.4, -0.3, -0.6], [0.0, 1.0, 0.3], [-0.5, -0.7, 0.0], [0.2, -0.2, -0.1], [-0.4, 0.0, 0.4], [-0.1, 0.1, 0.0], [0.0, -0.1, -0.1], [0.1, 0.0, -0.2], [-0.3, 0.0, 0.1], [36.8, 144.1, 27.9], [0.2, 0.6, -0.7], [0.2, 0.3, 0.0], [-0.1, 0.1, 0.0], [0.1, 0.0, 0.2], [0.0, -0.3, -0.1], [0.2, 0.2, 0.0], [0.3, 0.1, -0.1], [0.0, 0.1, -0.1], [0.0, 0.1, -0.1]]}